Computed reaction enthalpies from bond strengths (gas phase, 298.15 K, bond dissociation enthalpies in kJ/mol, from a machine-learned potential, ±2 kJ/mol)

CSc1ccc(OC(C)=O)nc1 + CCl -> C + CSc1cnc(OC(C)=O)c(Cl)c1; broken H-C in CSc1ccc(OC(C)=O)nc1 477.0, C-Cl in CCl 349.7; formed H-C in C 438.0, C-Cl in CSc1cnc(OC(C)=O)c(Cl)c1 403.2; ΔH 826.7 - 841.2 = -14.5 kJ/mol

Cc1ccc(Br)nc1 + [H][H] -> Cc1cccnc1 + Br; broken C-Br in Cc1ccc(Br)nc1 325.0, H-H in [H][H] 435.4; formed C-H in Cc1cccnc1 449.2, Br-H in Br 364.7; ΔH 760.4 - 813.9 = -53.5 kJ/mol